Computed enthalpies of isomers (isolated molecules, 298.15 K, ±1 kJ/mol)

C9H16O3SSi:

isomer	enthalpy above the lowest of these (kJ/mol)
C=C/C=C(\C(=O)S(C)(=O)=O)[Si](C)(C)C	0
C=C/C=C(/C(=O)S(C)(=O)=O)[Si](C)(C)C	1

C9H9ClFNO2:

isomer	enthalpy above the lowest of these (kJ/mol)
CC(=O)[C@H](c1ccncc1F)[C@H](O)Cl	0
CC(=O)[C@H](c1ccncc1F)[C@@H](O)Cl	5

C13H14O3:

isomer	enthalpy above the lowest of these (kJ/mol)
C=C/C=C(/C(=O)OC)c1ccc(OC)cc1	0
C=C/C=C(\C(=O)OC)c1ccc(OC)cc1	6

C14H21NO4S:

isomer	enthalpy above the lowest of these (kJ/mol)
O=C[C@H]1[C@H]2COCS[C@H]2N[C@H]1C(=O)OC1CCCCC1	0
O=C[C@H]1[C@H]2COCS[C@H]2N[C@@H]1C(=O)OC1CCCCC1	2
O=C[C@H]1[C@H]2COCS[C@@H]2N[C@H]1C(=O)OC1CCCCC1	2
O=C[C@H]1[C@H]2COCS[C@@H]2N[C@@H]1C(=O)OC1CCCCC1	5